Effects of one substituent (computed, gas phase, 298.15 K, ±0.02 eV)

**Bond dissociation enthalpy**

| substituent | molecule | product | bond dissociation enthalpy (eV) |
| --- | --- | --- | --- |
| dimethylamino | CN(C)c1cc2ccc(Br)cc2o1 | CN(C)c1cc2c[c]c(Br)cc2o1 + [H] | 4.951 |
| amino | Nc1cc2ccc(Br)cc2o1 | Nc1cc2c[c]c(Br)cc2o1 + [H] | 4.953 |
| acetamido | CC(=O)Nc1cc2ccc(Br)cc2o1 | CC(=O)Nc1cc2c[c]c(Br)cc2o1 + [H] | 4.957 |
| tert-butyl | CC(C)(C)c1cc2ccc(Br)cc2o1 | CC(C)(C)c1cc2c[c]c(Br)cc2o1 + [H] | 4.959 |
| benzyl | Brc1ccc2cc(Cc3ccccc3)oc2c1 | Brc1[c]cc2cc(Cc3ccccc3)oc2c1 + [H] | 4.961 |
| aminomethyl | NCc1cc2ccc(Br)cc2o1 | NCc1cc2c[c]c(Br)cc2o1 + [H] | 4.962 |
| methylthio | CSc1cc2ccc(Br)cc2o1 | CSc1cc2c[c]c(Br)cc2o1 + [H] | 4.964 |
| H | Brc1ccc2ccoc2c1 | Brc1[c]cc2ccoc2c1 + [H] | 4.965 |
| mercapto | Sc1cc2ccc(Br)cc2o1 | Sc1cc2c[c]c(Br)cc2o1 + [H] | 4.966 |
| chloro | Clc1cc2ccc(Br)cc2o1 | Clc1cc2c[c]c(Br)cc2o1 + [H] | 4.966 |
| methylsulfonyl | CS(=O)(=O)c1cc2ccc(Br)cc2o1 | CS(=O)(=O)c1cc2c[c]c(Br)cc2o1 + [H] | 4.976 |
| nitro | O=[N+]([O-])c1cc2ccc(Br)cc2o1 | O=[N+]([O-])c1cc2c[c]c(Br)cc2o1 + [H] | 4.978 |

**Deprotonation enthalpy**

| substituent | molecule | product | deprotonation enthalpy (eV) |
| --- | --- | --- | --- |
| hydroxy | O=CCOC(=O)C(O)O | O=C[CH-]OC(=O)C(O)O | 14.688 |
| formyl | O=CCOC(=O)C(O)C=O | O=C[CH-]OC(=O)C(O)C=O | 14.841 |
| acetyl | CC(=O)C(O)C(=O)OCC=O | CC(=O)C(O)C(=O)O[CH-]C=O | 14.892 |
| bromo | O=CCOC(=O)C(O)Br | O=C[CH-]OC(=O)C(O)Br | 14.917 |
| amino | NC(O)C(=O)OCC=O | NC(O)C(=O)O[CH-]C=O | 14.975 |
| chloro | O=CCOC(=O)C(O)Cl | O=C[CH-]OC(=O)C(O)Cl | 15.069 |
| trifluoromethyl | O=CCOC(=O)C(O)C(F)(F)F | O=C[CH-]OC(=O)C(O)C(F)(F)F | 15.090 |
| methylthio | CSC(O)C(=O)OCC=O | CSC(O)C(=O)O[CH-]C=O | 15.124 |
| methyl | CC(O)C(=O)OCC=O | CC(O)C(=O)O[CH-]C=O | 15.154 |
| tert-butyl | CC(C)(C)C(O)C(=O)OCC=O | CC(C)(C)C(O)C(=O)O[CH-]C=O | 15.188 |
| isopropyl | CC(C)C(O)C(=O)OCC=O | CC(C)C(O)C(=O)O[CH-]C=O | 15.222 |
| ethyl | CCC(O)C(=O)OCC=O | CCC(O)C(=O)O[CH-]C=O | 15.242 |

**Proton affinity**

| substituent | molecule | product | proton affinity (eV) |
| --- | --- | --- | --- |
| trifluoromethyl | Cc1cccc(C(=O)CC(F)(F)F)c1 | Cc1cccc(C(=[OH+])CC(F)(F)F)c1 | 8.726 |
| bromo | Cc1cccc(C(=O)CBr)c1 | Cc1cccc(C(=[OH+])CBr)c1 | 8.935 |
| chloro | Cc1cccc(C(=O)CCl)c1 | Cc1cccc(C(=[OH+])CCl)c1 | 8.946 |
| H | CC(=O)c1cccc(C)c1 | CC(=[OH+])c1cccc(C)c1 | 8.976 |
| methylsulfonyl | Cc1cccc(C(=O)CS(C)(=O)=O)c1 | Cc1cccc(C(=[OH+])CS(C)(=O)=O)c1 | 9.000 |
| methyl | CCC(=O)c1cccc(C)c1 | CCC(=[OH+])c1cccc(C)c1 | 9.066 |
| isopropyl | Cc1cccc(C(=O)CC(C)C)c1 | Cc1cccc(C(=[OH+])CC(C)C)c1 | 9.122 |
| acetoxy | CC(=O)OCC(=O)c1cccc(C)c1 | CC(=O)OCC(=[OH+])c1cccc(C)c1 | 9.193 |
| formyl | Cc1cccc(C(=O)CC=O)c1 | Cc1cccc(C(=[OH+])CC=O)c1 | 9.195 |
| methoxy | COCC(=O)c1cccc(C)c1 | COCC(=[OH+])c1cccc(C)c1 | 9.341 |
| methoxycarbonyl | COC(=O)CC(=O)c1cccc(C)c1 | COC(=O)CC(=[OH+])c1cccc(C)c1 | 9.440 |
| amino | Cc1cccc(C(=O)CN)c1 | Cc1cccc(C(=[OH+])CN)c1 | 9.512 |